Reaction enthalpies from bond strengths (calculated, isolated molecules, 298.15 K, bond dissociation enthalpies in kJ/mol, machine-learned potential, ±2 kJ/mol)

CSC(N)C(=O)OCCc1ccccc1 + CCl → CCc1ccccc1 + CSC(N)C(=O)OCCl: ΔH 11.7 kJ/mol
  broken: C-C in CSC(N)C(=O)OCCc1ccccc1 332.6, C-Cl in CCl 349.7
  formed: C-C in CCc1ccccc1 324.2, C-Cl in CSC(N)C(=O)OCCl 346.4

CC(=O)OC(=O)CCC#N + Br → CC(=O)OC(=O)CBr + CC#N: ΔH 23.8 kJ/mol
  broken: C-C in CC(=O)OC(=O)CCC#N 324.9, Br-H in Br 364.7
  formed: C-Br in CC(=O)OC(=O)CBr 262.7, C-H in CC#N 403.1